## Geometry (computed, gas phase, Å, at the energy minimum)

33
C14H17BrO
H 2.099 0.531 0.201
Br 0.265 2.822 -3.319
C 0.069 0.133 0.616
H -0.613 -3.184 0.341
C 1.919 0.698 -2.500
H -1.378 1.626 1.170
C -0.799 -2.136 0.519
H 0.966 -1.157 -2.790
H 2.772 -1.100 -3.191
C 0.953 2.122 -0.660
O -3.158 -2.467 1.016
C -2.264 -0.311 1.095
C -2.063 -1.676 0.868
H -2.644 -4.069 -0.199
H 2.843 1.262 -2.561
H 1.232 -1.589 0.115
C 0.252 -1.224 0.395
C 1.213 1.116 0.466
C 1.495 1.783 1.786
H 1.680 3.468 3.026
C 0.730 1.436 -1.997
C 1.469 3.092 2.036
H 1.721 1.100 2.598
H -2.249 -4.260 1.527
H -3.252 0.026 1.373
H 1.243 3.822 1.271
C -2.974 -3.855 0.819
H 0.077 2.726 -0.423
C 1.886 -0.589 -2.845
C -1.210 0.575 0.975
H -3.942 -4.313 0.989
H -0.143 0.789 -1.969
H 1.803 2.803 -0.748

Structure: C=C[C@H](Br)C[C@@H](C=C)c1ccc(OC)cc1

31
C13H14BrNO2
C -1.849 1.786 1.261
H -0.781 -0.792 3.192
H 1.522 -1.384 -0.778
H 2.217 1.637 1.715
H -2.646 2.511 1.237
H -0.906 -1.012 -1.297
H 3.357 0.990 -1.054
C -0.126 -1.036 -2.055
C -0.067 -2.371 -2.707
Br -0.726 0.277 -3.400
H 0.660 -2.486 -3.503
H -1.569 -3.284 -1.547
H 3.970 1.744 1.145
C 2.589 1.091 -0.293
C -0.868 1.742 0.277
O -3.686 1.756 3.250
H -0.750 -4.360 -2.807
C -1.789 0.864 2.291
O -2.749 0.066 4.228
C -0.788 -0.094 2.370
C 1.213 -0.604 -1.481
H 0.974 -0.853 1.434
C -0.835 -3.393 -2.334
H 0.922 1.501 -1.515
C 1.198 0.754 -0.766
C 0.156 0.797 0.323
H -0.903 2.446 -0.543
C 0.181 -0.119 1.379
N -2.820 0.898 3.336
C 2.940 1.510 0.921
H 1.957 -0.582 -2.280

Structure: C=C[C@H](Br)C[C@H](C=C)c1ccc([N+](=O)[O-])cc1

31
C13H14BrNO2
C -2.287 -0.285 -0.585
C -1.792 -2.185 1.389
H 4.700 1.949 0.287
H 0.223 1.653 0.908
H -1.627 -2.927 2.155
H -0.262 1.006 -1.461
C -3.079 -1.943 0.933
C -0.978 -0.501 -0.153
C 1.386 -0.462 -2.817
H 1.406 0.355 1.005
Br 1.233 3.360 -1.359
C 0.925 1.059 0.319
H 2.215 3.210 1.578
C 4.113 2.517 0.997
H 0.259 -1.646 1.187
C 2.793 2.630 0.867
C 2.025 1.960 -0.216
H 2.686 1.417 -0.886
N -4.191 -2.709 1.506
H 4.639 2.991 1.812
H -2.478 0.452 -1.352
C -0.747 -1.459 0.838
C 1.082 -0.626 -1.531
H -4.363 -0.846 -0.374
H 1.516 -1.454 -0.978
C 0.162 0.282 -0.762
C -3.347 -1.003 -0.048
H 2.055 -1.139 -3.327
O -5.312 -2.494 1.070
H 0.971 0.358 -3.389
O -3.928 -3.517 2.385

Structure: C=C[C@H](Br)C[C@@H](C=C)c1ccc([N+](=O)[O-])cc1

26
C11H13BrS
C -2.360 -0.386 0.295
H -0.655 -2.265 -2.358
C 2.071 2.198 2.226
H 1.415 0.403 -0.644
H -2.449 -1.154 1.050
C 0.186 -1.724 -1.937
H 3.061 0.365 1.939
H -0.279 -2.011 0.103
C -3.321 0.640 0.074
S -1.445 1.043 -1.611
C 1.160 -0.434 0.012
H 0.048 0.770 1.424
C 2.126 0.911 1.887
H -4.240 0.741 0.630
Br 0.572 -1.293 2.685
C -1.282 -0.301 -0.543
C 0.945 0.155 1.394
H 2.952 2.730 2.554
H 2.166 -1.063 -2.300
C -0.054 -1.169 -0.558
C -2.951 1.490 -0.928
H 2.019 -1.107 0.037
H 1.364 -2.032 -3.646
H -3.487 2.342 -1.310
H 1.140 2.748 2.184
C 1.298 -1.596 -2.660

Structure: C=C[C@H](Br)C[C@H](C=C)c1cccs1

26
C11H13BrS
C -2.483 0.965 -1.927
Br 2.676 -2.028 -1.864
H 0.226 0.026 1.446
H 2.070 -2.380 1.136
C -3.248 0.315 -1.002
H 1.164 3.416 2.493
C 0.898 2.401 2.238
H -4.289 0.046 -1.067
H 0.105 -3.736 1.666
H 0.861 2.747 0.171
C -0.908 0.626 -0.247
C 1.187 -2.351 0.506
H 0.766 1.700 3.051
H -0.380 1.633 -2.083
C 0.373 0.629 0.546
C 1.525 0.016 -0.268
H 0.337 -1.498 -1.254
S -2.338 -0.079 0.393
C 1.242 -1.425 -0.657
H -0.765 -3.069 0.176
C -1.141 1.142 -1.494
H 2.443 0.062 0.320
H -2.860 1.300 -2.881
H 1.688 0.609 -1.169
C 0.119 -3.092 0.798
C 0.731 2.026 0.971

Structure: C=C[C@H](Br)C[C@@H](C=C)c1cccs1